Reaction enthalpies from bond strengths, calculated (gas phase, 298.15 K, bond dissociation enthalpies in kcal/mol, ±0.5 kcal/mol)

CC(C)(C)C1=NNCC1 + O → CC(C)(C)O + C1=NNCC1; broken C-C in CC(C)(C)C1=NNCC1 101.6, O-H in O 118.6; formed C-O in CC(C)(C)O 96.1, C-H in C1=NNCC1 111.9; ΔH 220.2 - 208.0 = 12.2 kcal/mol

COC(=O)C1=NNCC1 + F → FC1=NNCC1 + COC=O; broken C-C in COC(=O)C1=NNCC1 106.1, F-H in F 136.3; formed C-F in FC1=NNCC1 126.2, C-H in COC=O 99.4; ΔH 242.4 - 225.6 = 16.8 kcal/mol

COCC1=NNCC1 + CCl → CC1=NNCC1 + COCCl; broken C-C in COCC1=NNCC1 100.8, C-Cl in CCl 83.6; formed C-C in CC1=NNCC1 105.4, C-Cl in COCCl 83.4; ΔH 184.4 - 188.8 = -4.4 kcal/mol